## Tautomers (computed, gas phase, 298.15 K, ±0.5 kcal/mol)

tautomer A: tautomer B, ΔH (A to B) (kcal/mol), ΔG (A to B) (kcal/mol)
CSCOC(O)C(=O)S(C)(=O)=O: CSCOC(=O)C(O)S(C)(=O)=O, -18.9, -18.6
CSCOC(O)=C(O)S(C)(=O)=O: CSCOC(=O)C(O)S(C)(=O)=O, -19.1, -19.3